Reaction enthalpies from bond strengths (calculated, gas phase, 298.15 K, bond dissociation enthalpies in kcal/mol, machine-learned potential, ±0.5 kcal/mol)

C=Cc1csc(Cl)n1 + chlorine (ClCl) -> vinyl chloride (C=CCl) + Clc1csc(Cl)n1
Broken: C-C in C=Cc1csc(Cl)n1 120.3, Cl-Cl in chlorine (ClCl) 57.8
Formed: C-Cl in vinyl chloride (C=CCl) 94.6, C-Cl in Clc1csc(Cl)n1 96.6
ΔH = 178.1 - 191.2 = -13.1 kcal/mol

CC(=O)Oc1cccc(C=CCC=O)c1 + hydrogen chloride (Cl) -> CC(=O)Oc1cccc(Cl)c1 + C=CCC=O
Broken: C-C in CC(=O)Oc1cccc(C=CCC=O)c1 116.8, Cl-H in hydrogen chloride (Cl) 103.0
Formed: C-Cl in CC(=O)Oc1cccc(Cl)c1 96.6, C-H in C=CCC=O 111.0
ΔH = 219.8 - 207.6 = 12.2 kcal/mol

CCCSCOC + bromine (BrBr) -> COCSCC(C)Br + hydrogen bromide (Br)
Broken: C-H in CCCSCOC 97.2, Br-Br in bromine (BrBr) 46.0
Formed: C-Br in COCSCC(C)Br 69.5, H-Br in hydrogen bromide (Br) 87.2
ΔH = 143.2 - 156.7 = -13.5 kcal/mol

CCc1ncccc1N(C)C + hydrogen sulfide (S) -> methanethiol (CS) + CCc1ncccc1NC
Broken: C-N in CCc1ncccc1N(C)C 67.5, S-H in hydrogen sulfide (S) 90.9
Formed: C-S in methanethiol (CS) 74.4, N-H in CCc1ncccc1NC 88.1
ΔH = 158.4 - 162.5 = -4.1 kcal/mol

C=C(C)CC(O)=CC(N)=O + methane (C) -> methanol (CO) + C=C(C)CC=CC(N)=O
Broken: O-C in C=C(C)CC(O)=CC(N)=O 119.9, C-H in methane (C) 104.7
Formed: O-C in methanol (CO) 91.8, C-H in C=C(C)CC=CC(N)=O 108.0
ΔH = 224.6 - 199.8 = 24.8 kcal/mol